Calculated geometry (gas phase, Å, at the energy minimum):

27
C8H13FN2O2S
H 3.9235 -0.9284 -1.6160
C -3.3027 -0.4009 -1.3267
H 0.8658 0.2070 1.9209
H 1.4111 1.0070 -1.8006
H 0.6100 -0.9265 -0.2725
H -1.7978 -1.6346 -0.6128
N -4.2457 -0.2183 -1.9707
C -0.9684 0.3083 -1.0100
H 1.2820 2.0459 -0.3773
C -2.1033 -0.5914 -0.5091
H -3.1799 -1.0036 1.3259
C -0.0131 0.3857 1.3064
S 3.0454 0.5690 -0.2356
H -0.2930 1.4364 1.4311
O 3.0950 0.4224 1.1851
H -2.7934 0.6977 1.0784
H -1.3757 -0.2489 2.8494
H -1.2921 1.3523 -0.9573
C -2.4129 -0.3195 0.9660
F -0.7653 -1.8090 1.7506
N 3.2200 -0.9302 -0.8916
H 3.3984 -1.6224 -0.1784
C -1.1609 -0.4667 1.8034
H -0.7606 0.0865 -2.0573
C 1.3961 1.0127 -0.7106
O 3.9263 1.4558 -0.9247
C 0.2910 0.1136 -0.1659

Structure: N#C[C@@H]1C[C@@H](F)C[C@H](CS(N)(=O)=O)C1